Computed bond strengths (isolated molecules, 298.15 K, some bonds left out, ±0.5 kcal/mol)

**CSC[SiH2]CCO**

bond: radicals formed | bond dissociation enthalpy (kcal/mol)
- C-S: methyl radical, [CH3] + OCC[SiH2]C[S] | 71.3
- C-S: C[S] + [CH2][SiH2]CCO | 72.6
- C-Si: [CH2]SC + OCC[SiH2] | 82.7
- C-C: [CH2][SiH2]CSC + [CH2]O | 86.0
- C-H: CS[CH][SiH2]CCO + hydrogen atom, [H] | 89.6
- C-Si: CSC[SiH2] + [CH2]CO | 90.6
- C-H: CSC[SiH2]C[CH]O + hydrogen atom, [H] | 92.6
- Si-H: CSC[SiH]CCO + hydrogen atom, [H] | 93.3
- C-O: [CH2]C[SiH2]CSC + hydroxyl radical, [OH] | 94.1
- C-H: [CH2]SC[SiH2]CCO + hydrogen atom, [H] | 94.3
- C-H: CSC[SiH2][CH]CO + hydrogen atom, [H] | 96.7
- O-H: CSC[SiH2]CC[O] + hydrogen atom, [H] | 105.8

**[N-]=[N+]=NC=CCC(=O)O**

- C-C: [CH2]C=CN=[N+]=[N-] + O=[C]O | 75.0
- C-H: [N-]=[N+]=NC=C[CH]C(=O)O + hydrogen atom, [H] | 78.6
- C-N: [N]=[N+]=[N-] + [CH]=CCC(=O)O | 86.9
- C-C: [CH]=CN=[N+]=[N-] + [CH2]C(=O)O | 98.9
- C-O: [N-]=[N+]=NC=CC[C]=O + hydroxyl radical, [OH] | 109.4
- C-H: [N-]=[N+]=N[C]=CCC(=O)O + hydrogen atom, [H] | 109.4
- O-H: [N-]=[N+]=NC=CCC([O])=O + hydrogen atom, [H] | 109.9
- C-H: [N-]=[N+]=NC=[C]CC(=O)O + hydrogen atom, [H] | 112.6

**Cc1cc(CN)on1**

- C-N: [CH2]c1cc(C)no1 + amino radical, [NH2] | 72.9
- C-H: Cc1cc([CH]N)on1 + hydrogen atom, [H] | 81.2
- C-H: [CH2]c1cc(CN)on1 + hydrogen atom, [H] | 93.3
- N-H: Cc1cc(C[NH])on1 + hydrogen atom, [H] | 101.5
- C-C: Cc1c[c]on1 + [CH2]N | 103.3
- C-C: methyl radical, [CH3] + NCc1c[c]no1 | 109.7
- C-H: Cc1[c]c(CN)on1 + hydrogen atom, [H] | 120.9

**O=[N+]([O-])C1CSC1F**

- C-H: O=[N+]([O-])C1[CH]SC1F + hydrogen atom, [H] | 94.8
- C-H: O=[N+]([O-])C1CS[C]1F + hydrogen atom, [H] | 96.7
- C-H: O=[N+]([O-])[C]1CSC1F + hydrogen atom, [H] | 98.2
- C-F: O=[N+]([O-])C1[CH]SC1 + fluorine atom, [F] | 106.3

**O=CCCC(=O)C1CC1**

- C-C: [CH2]C=O + [CH2]C(=O)C1CC1 | 78.7
- C-C: formyl radical, [CH]=O + [CH2]CC(=O)C1CC1 | 84.8
- C-C: [CH2]CC=O + O=[C]C1CC1 | 85.8
- C-H: O=[C]CCC(=O)C1CC1 + hydrogen atom, [H] | 90.0
- C-H: O=C[CH]CC(=O)C1CC1 + hydrogen atom, [H] | 91.8
- C-H: O=CC[CH]C(=O)C1CC1 + hydrogen atom, [H] | 93.5
- C-C: O=[C]CCC=O + [CH]1CC1 | 97.1
- C-H: O=CCCC(=O)[C]1CC1 + hydrogen atom, [H] | 105.4
- C-H: O=CCCC(=O)C1[CH]C1 + hydrogen atom, [H] | 109.4